Geometry, computed (isolated molecules, Å, at the energy minimum)

26
C12H11NO2
H 3.307 4.359 -1.971
O 2.763 3.384 0.205
C -1.569 -2.673 1.362
H -2.323 -2.975 3.427
H 2.307 3.313 -2.888
C -1.140 -1.560 0.518
C -0.549 -3.437 2.171
H -1.406 0.916 -2.873
C 1.101 1.140 0.136
H -2.413 -1.505 -1.236
H -0.692 -4.503 2.257
H 1.786 1.228 0.966
C 1.162 2.042 -0.924
O -0.086 -0.816 0.986
C -1.596 -1.093 -0.671
C 2.214 3.099 -0.843
C -0.775 0.040 -0.999
C -1.517 -2.532 2.864
H -1.136 -1.598 3.247
C 0.133 0.162 0.059
H -2.393 -3.235 0.949
H 0.290 2.688 -2.787
H 0.474 -3.106 2.095
C 0.259 1.951 -1.997
C -0.711 0.962 -2.046
N 2.509 3.750 -2.009
SMILES: NC(=O)c1ccc2cc(C3CC3)oc2c1

43
C12H23N5OS2
H -0.811 4.066 0.158
H 1.543 -2.125 2.137
C -1.758 1.901 1.311
C -3.788 -1.778 1.143
C -1.476 2.158 -0.160
H 1.242 -0.234 1.436
H 0.609 -0.778 -2.216
S -2.298 -3.141 2.425
H 0.242 -3.279 2.415
C -1.033 0.885 -0.879
H 3.903 1.112 -1.712
H 1.881 -2.619 -1.629
H 2.987 -0.155 -2.515
H -2.605 1.228 1.406
C -1.655 -1.773 1.560
H -0.518 -1.655 -1.209
H -0.387 3.466 -1.290
H 0.974 1.345 -2.538
C 3.071 0.923 -2.389
H -4.693 -1.401 0.688
C 1.533 -2.072 -0.749
H -0.880 1.119 -1.935
N -3.841 -2.848 1.893
N -0.487 3.229 -0.311
C 0.192 -0.157 1.164
C 0.231 0.174 -0.359
H 0.406 -1.874 3.492
H 3.305 1.366 -3.357
H 1.117 -2.811 -0.063
S -0.342 1.231 2.211
H -1.860 0.180 -0.829
C 1.788 1.520 -1.832
N 1.462 1.002 -0.492
H 1.897 2.603 -1.755
C 0.424 -1.104 -1.190
N -0.340 -1.464 1.553
N -2.610 -1.130 0.921
H 1.323 1.802 0.116
O 2.642 -1.464 -0.106
H -1.989 2.836 1.823
C 0.510 -2.223 2.461
H -2.442 2.438 -0.603
H 2.532 -0.499 -0.194
SMILES: CCN[C@]1(CCO)C[C@H](N)CS[C@H]1N(C)c1ncns1

43
C12H23N5OS2
S -1.495 4.088 -0.545
H 1.418 1.227 0.131
C 0.783 0.739 -0.610
C -0.993 1.656 -2.187
H -0.162 -1.648 -1.738
C -1.282 -2.606 -0.181
H -2.227 -2.845 -0.674
S 1.828 0.454 -2.075
H 3.406 -2.118 0.078
H -2.480 -0.581 1.035
C 0.253 -0.554 0.070
H 1.141 -2.265 1.009
H -2.064 1.602 -1.973
C -1.828 0.255 1.292
H -2.048 -0.008 3.420
C 2.568 -1.712 -0.507
H -0.700 0.773 -2.744
C 3.109 -0.471 -1.208
N -0.229 1.721 -0.955
C -2.198 0.769 2.672
H 0.166 4.550 2.426
C -0.224 4.195 1.484
H -1.524 -0.723 -1.117
H -0.800 2.537 -2.804
H -2.022 1.041 0.555
H -1.473 -2.426 0.878
N -0.443 -0.209 1.321
N -1.118 4.911 0.850
H 1.978 -0.758 1.300
C -0.689 -1.362 -0.828
H -3.239 1.086 2.699
H 3.838 -0.751 -1.968
O -0.386 -3.713 -0.323
H -0.757 -4.455 0.156
H 1.488 -3.358 -1.088
C -0.393 2.799 -0.167
N 0.218 3.008 0.985
H 2.865 -3.124 -1.954
H -1.577 1.626 2.936
C 1.491 -1.356 0.522
H 0.112 0.477 1.821
N 2.090 -2.659 -1.503
H 3.601 0.189 -0.491
SMILES: CCN[C@]1(CCO)C[C@@H](N)CS[C@H]1N(C)c1ncns1

32
C11H17N3S
H -2.468 2.286 -1.093
H 0.922 -2.075 1.538
C -1.471 -0.118 -0.149
N 3.083 -2.781 0.332
C -0.793 1.249 -0.246
C 1.154 -1.470 -0.433
H -0.281 1.631 3.160
H 0.825 0.951 1.979
H -1.404 -0.650 -1.100
H 0.760 -0.947 -1.296
S 4.510 -3.262 -0.271
C 2.474 -2.070 -0.612
C 0.463 -1.544 0.709
C 3.250 -1.969 -1.802
H -0.486 -0.849 3.087
H 2.958 -1.439 -2.696
H -2.537 0.045 0.048
C -0.233 1.111 2.203
C -0.939 -0.236 2.306
H 0.259 1.106 -0.508
H -0.347 2.926 1.032
N 4.414 -2.591 -1.750
N -1.236 1.481 -2.660
H -1.878 0.709 -2.779
H -1.457 2.146 -3.389
H -0.913 3.066 -1.362
H -1.901 2.169 1.352
C -1.415 2.098 -1.344
H -1.565 -1.866 1.081
H -1.982 -0.072 2.591
C -0.910 -0.995 0.971
C -0.855 1.962 1.101
SMILES: NC[C@H]1CCC[C@H](/C=C/c2cnsn2)C1

32
C11H17N3S
C -0.032 2.572 -0.244
C -0.661 -0.173 -1.075
C 1.924 -2.498 0.500
H -1.085 0.708 1.598
H -0.684 -0.068 -2.164
H -3.219 0.939 2.530
H 0.037 2.495 0.844
H -3.959 0.760 1.099
S 0.882 -3.193 2.533
H 0.779 0.044 0.497
H -2.022 -0.697 1.128
C 1.766 -0.680 -1.226
C 1.025 1.675 -0.879
H 3.589 -3.981 0.618
H 3.015 -2.348 -1.341
H 1.022 1.823 -1.965
H -1.516 2.392 -1.778
N -3.116 1.108 1.539
H -2.691 0.477 -0.966
H 2.135 -0.349 -2.193
C -1.747 0.713 -0.462
H 2.022 1.943 -0.523
H 0.166 3.616 -0.491
H -2.180 2.805 -0.201
C -1.435 2.191 -0.706
C 2.692 -3.566 1.053
C 2.265 -1.833 -0.754
C 0.745 0.202 -0.582
C -1.952 0.392 1.017
N 0.865 -2.199 1.249
H -0.854 -1.223 -0.846
N 2.226 -4.046 2.190
SMILES: NC[C@H]1CCC[C@H](/C=C\c2cnsn2)C1

32
C11H17N3S
S 3.450 -2.965 -4.736
N 3.476 -3.755 -3.310
H 1.357 0.143 -2.898
H -1.837 1.691 0.263
H 0.321 1.132 -1.005
H 1.514 -1.631 -0.402
H 2.255 1.268 0.519
H -1.435 -0.568 -0.665
C -0.820 1.387 2.119
C -2.988 0.305 1.402
H -2.816 -0.461 2.161
C 1.308 0.865 0.882
H 0.361 2.789 0.999
H 2.739 -3.318 -1.420
H 1.111 2.277 2.498
C 0.526 1.924 1.648
H -4.102 2.012 1.289
C 1.614 -0.717 -2.292
H -4.655 0.962 2.392
H -0.690 -1.066 0.848
H 1.551 0.036 1.556
N 2.633 -1.636 -4.279
C 2.350 -1.766 -2.988
C 0.500 0.314 -0.298
N -3.810 1.355 2.001
H -3.471 -0.191 0.550
C -1.643 0.856 0.950
C 1.256 -0.763 -1.004
H -1.385 2.152 2.649
C -0.857 -0.206 0.188
H -0.654 0.566 2.826
C 2.843 -2.991 -2.443
SMILES: NC[C@H]1CCC[C@@H](/C=C/c2cnsn2)C1